Computed enthalpies of isomers (isolated molecules, 298.15 K)

C7H12ClN (±0.018 eV)

{"isomer": "CN(C)/C=C(/Cl)C1CC1", "delta_h_relative_to_the_lowest_isomer_listed_ev": 2.206}
{"isomer": "Cl[C@]12CCC[C@H]1CCN2", "delta_h_relative_to_the_lowest_isomer_listed_ev": 0.000}

C11H14O3S (±0.011 eV)

{"isomer": "C[S@](=O)CC(=O)C[C@H](O)c1ccccc1", "delta_h_relative_to_the_lowest_isomer_listed_ev": 0.035}
{"isomer": "C[S@](=O)CC(=O)C[C@@H](O)c1ccccc1", "delta_h_relative_to_the_lowest_isomer_listed_ev": 0.000}

C6H9NO3 (±0.009 eV)

{"isomer": "CC(=O)C/C=N/CC(=O)O", "delta_h_relative_to_the_lowest_isomer_listed_ev": 0.000}
{"isomer": "CC(=O)C/C=N\\CC(=O)O", "delta_h_relative_to_the_lowest_isomer_listed_ev": 0.076}

C9H15FO (±0.009 eV)

{"isomer": "C=C[C@H]1CCC[C@](O)(F)CC1", "delta_h_relative_to_the_lowest_isomer_listed_ev": 0.000}
{"isomer": "C=C[C@H]1CCC[C@@](O)(F)CC1", "delta_h_relative_to_the_lowest_isomer_listed_ev": 0.037}

C9H13NO (±0.009 eV)

{"isomer": "O=C1N[C@H](C2CC2)[C@@H]1C1CC1", "delta_h_relative_to_the_lowest_isomer_listed_ev": 0.017}
{"isomer": "O=C1N[C@H](C2CC2)[C@H]1C1CC1", "delta_h_relative_to_the_lowest_isomer_listed_ev": 0.000}

C8H9NO5 (±0.03 eV)

{"isomer": "O=[N+]([O-])c1ccc(CC(O)(O)O)cc1", "delta_h_relative_to_the_lowest_isomer_listed_ev": 0.000}
{"isomer": "O=C(Cc1ccco1)C[C@H](O)[N+](=O)[O-]", "delta_h_relative_to_the_lowest_isomer_listed_ev": 1.224}
{"isomer": "O=[N+]([O-])C(O)(O)COc1ccccc1", "delta_h_relative_to_the_lowest_isomer_listed_ev": 0.775}

C16H21N5O (±0.04 eV)

{"isomer": "CC(C)(/C=C/c1cnnc(CN)n1)COCc1cccnc1", "delta_h_relative_to_the_lowest_isomer_listed_ev": 1.389}
{"isomer": "O=C(c1cnccn1)n1cccc1CCC[C@H]1CCNCN1", "delta_h_relative_to_the_lowest_isomer_listed_ev": 0.198}
{"isomer": "C[C@H](c1cnccn1)[C@H]1CCCCO[C@@H]1Nc1cnccn1", "delta_h_relative_to_the_lowest_isomer_listed_ev": 0.000}

C14H25N2O4P (±0.04 eV)

{"isomer": "CP(C)[C@H](C[C@@H]1CC[C@@H](/C=N\\O)CC1)C(=O)OC/C=N/O", "delta_h_relative_to_the_lowest_isomer_listed_ev": 0.000}
{"isomer": "COC(=O)C[P@](C)[C@H]([C@H]1CC[C@@H]2[C@@H](C)N(C)[C@@H]2C1)[N+](=O)[O-]", "delta_h_relative_to_the_lowest_isomer_listed_ev": 0.576}